**Conformers (calculated, isolated molecules, atoms numbered as in the SMILES, hydrogens last, ±0.004 eV)**

N#C[C@H]1SCCN(CCO)[C@H]2[C@@H]1[C@H](Br)CC[C@H]2F:

| conformer | shape | energy above the lowest (eV) |
| --- | --- | --- |
| 1 | C6-N7-C8-C9 -89°; N7-C8-C9-O10 -60°; C8-C9-O10-H28 47°; N7 on C11 equatorial; C3 on C12 axial; Br14 on C13 axial; F18 on C17 axial | 0.000 |
| 2 | C6-N7-C8-C9 -150°; N7-C8-C9-O10 51°; C8-C9-O10-H28 -32°; N7 on C11 equatorial; C3 on C12 axial; Br14 on C13 axial; F18 on C17 axial; hydrogen bond O10-H···N7 2.19 Å | 0.026 |
| 3 | C6-N7-C8-C9 87°; N7-C8-C9-O10 67°; C8-C9-O10-H28 -53°; N7 on C11 axial; C3 on C12 equatorial; Br14 on C13 equatorial; F18 on C17 equatorial | 0.051 |
| 4 | C6-N7-C8-C9 76°; N7-C8-C9-O10 -174°; C8-C9-O10-H28 -177°; N7 on C11 equatorial; C3 on C12 axial; Br14 on C13 axial; F18 on C17 axial | 0.128 |
| 5 | C6-N7-C8-C9 -83°; N7-C8-C9-O10 175°; C8-C9-O10-H28 177°; N7 on C11 equatorial; C3 on C12 axial; Br14 on C13 axial; F18 on C17 axial | 0.139 |

N#C[C@H]1SCCN(CCO)[C@H]2[C@@H]1[C@H](Br)CC[C@@H]2F:

| conformer | shape | energy above the lowest (eV) |
| --- | --- | --- |
| 1 | C6-N7-C8-C9 73°; N7-C8-C9-O10 54°; C8-C9-O10-H28 -43°; N7 on C11 axial; C3 on C12 equatorial; Br14 on C13 equatorial; F18 on C17 axial; hydrogen bond O10-H···N7 2.25 Å | 0.000 |
| 2 | C6-N7-C8-C9 109°; N7-C8-C9-O10 -51°; C8-C9-O10-H28 54°; N7 on C11 axial; C3 on C12 equatorial; Br14 on C13 equatorial; F18 on C17 axial | 0.048 |
| 3 | C6-N7-C8-C9 59°; N7-C8-C9-O10 -82°; C8-C9-O10-H28 -79°; N7 on C11 axial; C3 on C12 equatorial; Br14 on C13 equatorial; F18 on C17 axial | 0.131 |
| 4 | C6-N7-C8-C9 -109°; N7-C8-C9-O10 47°; C8-C9-O10-H28 -52°; N7 on C11 axial; C3 on C12 equatorial; Br14 on C13 equatorial; F18 on C17 axial | 0.136 |
| 5 | C6-N7-C8-C9 -64°; N7-C8-C9-O10 80°; C8-C9-O10-H28 172°; N7 on C11 axial; C3 on C12 equatorial; Br14 on C13 equatorial; F18 on C17 axial | 0.149 |

N#CN1CC[C@H](C(=O)O)CC1=O:

| conformer | shape | energy above the lowest (eV) |
| --- | --- | --- |
| 1 | C5-C6-C7-O8 -102°; C6-C7-O9-H18 -178° | 0.000 |
| 2 | C5-C6-C7-O8 -8°; C6-C7-O9-H18 179° | 0.002 |
| 3 | C5-C6-C7-O8 11°; C6-C7-O9-H18 -178° | 0.016 |

CC(=O)O/C=C/[C@H]1C[C@H]1c1ccncc1:

| conformer | shape | energy above the lowest (eV) |
| --- | --- | --- |
| 1 | C1-C2-O4-C5 -179°; C2-O4-C5-C6 -177°; C5-C6-C7-C8 148°; C8-C9-C10-C11 154° | 0.000 |
| 2 | C1-C2-O4-C5 -180°; C2-O4-C5-C6 -179°; C5-C6-C7-C8 147°; C8-C9-C10-C11 -15° | 0.000 |
| 3 | C1-C2-O4-C5 -180°; C2-O4-C5-C6 -175°; C5-C6-C7-C8 149°; C8-C9-C10-C11 148° | 0.001 |
| 4 | C1-C2-O4-C5 -179°; C2-O4-C5-C6 170°; C5-C6-C7-C8 26°; C8-C9-C10-C11 8° | 0.004 |